Enthalpies of homolysis, calculated (gas phase, 298.15 K, machine-learned potential, ±0.5 kcal/mol)

O=[N+]([O-])C(Cl)CCCl

bond: radicals formed | enthalpy of homolysis (kcal/mol)
C-H: O=[N+]([O-])C(Cl)[CH]CCl + [H] (hydrogen atom) | 100.6
C-H: O=[N+]([O-])C(Cl)C[CH]Cl + [H] (hydrogen atom) | 97.6
C-H: O=[N+]([O-])[C](Cl)CCCl + [H] (hydrogen atom) | 93.4
C-C: [CH2]C(Cl)[N+](=O)[O-] + [CH2]Cl | 89.1
C-C: O=[N+]([O-])[CH]Cl + [CH2]CCl | 86.0
C-Cl: [CH2]CC(Cl)[N+](=O)[O-] + [Cl] (chlorine atom) | 84.3
C-Cl: O=[N+]([O-])[CH]CCCl + [Cl] (chlorine atom) | 76.6
C-N: O=[N+][O-] + Cl[CH]CCCl | 54.1

CC(=O)NC=C(CCO)C1CC1

C-N: CC([NH])=O + [CH]=C(CCO)C1CC1 | 111.8
C-C: CC(=O)NC=[C]CCO + [CH]1CC1 | 110.2
C-H: CC(=O)N[C]=C(CCO)C1CC1 + [H] (hydrogen atom) | 109.2
C-H: CC(=O)NC=C(CCO)C1[CH]C1 + [H] (hydrogen atom) | 108.6
O-H: CC(=O)NC=C(CC[O])C1CC1 + [H] (hydrogen atom) | 105.5
C-C: CC(=O)NC=[C]C1CC1 + [CH2]CO | 100.6
C-H: [CH2]C(=O)NC=C(CCO)C1CC1 + [H] (hydrogen atom) | 97.6
C-O: [CH2]CC(=CNC(C)=O)C1CC1 + [OH] (hydroxyl radical) | 96.1
C-H: CC(=O)NC=C(C[CH]O)C1CC1 + [H] (hydrogen atom) | 95.9
C-H: CC(=O)NC=C(CCO)[C]1CC1 + [H] (hydrogen atom) | 93.3
N-H: CC(=O)[N]C=C(CCO)C1CC1 + [H] (hydrogen atom) | 92.0
C-C: [CH3] (methyl radical) + O=[C]NC=C(CCO)C1CC1 | 88.9
C-H: CC(=O)NC=C([CH]CO)C1CC1 + [H] (hydrogen atom) | 84.7
C-N: C[C]=O (acetyl radical) + [NH]C=C(CCO)C1CC1 | 81.1
C-C: [CH2]C(=CNC(C)=O)C1CC1 + [CH2]O | 71.9